# Computed reaction energies (isolated molecules, 298.15 K, machine-learned potential, ±0.03 eV)

reaction	ΔH (eV)
CC(C)c1cc(S)no1 + chlorine, ClCl -> CC(C)c1onc(S)c1Cl + hydrogen chloride, Cl	-1.104
CC(C)c1cc(S)no1 + methane, C -> propane, CCC + Cc1cc(S)no1	0.161
CC(C)c1cc(S)no1 + chlorine, ClCl -> CC(C)(Cl)c1cc(S)no1 + hydrogen chloride, Cl	-1.307
CC(C)c1cc(S)no1 + methane, C -> ethane, CC + CCc1cc(S)no1	0.174
CC(C)c1cc(S)no1 + chlorine, ClCl -> CC(CCl)c1cc(S)no1 + hydrogen chloride, Cl	-1.202
CC(C)c1cc(S)no1 + nitric acid, O[N+](=O)[O-] -> CC(C)c1onc(S)c1[N+](=O)[O-] + water, O	-1.122
CC(C)c1cc(S)on1 + nitric acid, O[N+](=O)[O-] -> CC(C)c1noc(S)c1[N+](=O)[O-] + water, O	-1.189
CC(C)c1cc(S)on1 + chlorine, ClCl -> CC(CCl)c1cc(S)on1 + hydrogen chloride, Cl	-1.210
CC(C)c1cc(S)on1 + chlorine, ClCl -> CC(C)(Cl)c1cc(S)on1 + hydrogen chloride, Cl	-1.326
CC(C)c1cc(S)on1 + methane, C -> ethane, CC + CCc1cc(S)on1	0.183
CC(C)c1cc(S)on1 + chlorine, ClCl -> CC(C)c1noc(S)c1Cl + hydrogen chloride, Cl	-1.111
CCc1cc(-c2ccccc2)on1 + chlorine, ClCl -> CCc1cc(-c2cccc(Cl)c2)on1 + hydrogen chloride, Cl	-1.260
CCc1cc(-c2ccccc2)on1 + nitric acid, O[N+](=O)[O-] -> CCc1noc(-c2ccccc2)c1[N+](=O)[O-] + water, O	-1.026
CCc1cc(-c2ccccc2)on1 + chlorine, ClCl -> CCc1noc(-c2ccccc2)c1Cl + hydrogen chloride, Cl	-1.113
CCc1cc(-c2ccccc2)on1 + nitric acid, O[N+](=O)[O-] -> CCc1cc(-c2cccc([N+](=O)[O-])c2)on1 + water, O	-1.296
CCc1cc(-c2ccccc2)on1 + chlorine, ClCl -> ClCCc1cc(-c2ccccc2)on1 + hydrogen chloride, Cl	-1.224
CCc1cc(-c2ccccc2)on1 + chlorine, ClCl -> CC(Cl)c1cc(-c2ccccc2)on1 + hydrogen chloride, Cl	-1.258